Bond strengths of C#CC(O)CC(C)=O, calculated (isolated molecules, 298.15 K, machine-learned potential, ±0.5 kcal/mol):

bond: radicals formed; bond dissociation enthalpy (kcal/mol)
C-C: [C]#C + CC(=O)C[CH]O; 117.7
C-O: C#C[CH]CC(C)=O + hydroxyl radical, [OH]; 84.0
C-C: C#C[CH]O + [CH2]C(C)=O; 70.6
C-C: C#CC([CH2])O + acetyl radical, C[C]=O; 86.3
C-C: C#CC(O)C[C]=O + methyl radical, [CH3]; 85.9
C-H: [C]#CC(O)CC(C)=O + hydrogen atom, [H]; 133.0
C-H: C#C[C](O)CC(C)=O + hydrogen atom, [H]; 83.4
O-H: C#CC([O])CC(C)=O + hydrogen atom, [H]; 108.7
C-H: C#CC(O)[CH]C(C)=O + hydrogen atom, [H]; 95.1
C-H: C#CC(O)CC([CH2])=O + hydrogen atom, [H]; 96.4